**Computed electron affinities of radicals (gas phase, 298.15 K, ±0.5 kcal/mol)**

{"radical": "[CH2]C(=O)OCC(=O)CCCO", "anion": "[CH2-]C(=O)OCC(=O)CCCO", "electron_affinity_kcal_per_mol": 51.3}
{"radical": "CC(=O)O[CH]C(=O)CCCO", "anion": "CC(=O)O[CH-]C(=O)CCCO", "electron_affinity_kcal_per_mol": 53.6}
{"radical": "CC(=O)OCC(=O)[CH]CCO", "anion": "CC(=O)OCC(=O)[CH-]CCO", "electron_affinity_kcal_per_mol": 56.4}